Molecules in contact (calculated, gas phase, best geometry found, against the relaxed molecules far apart, ±0.1 kcal/mol)

pair: binding energy (kcal/mol); closest contact
FC(F)(F)CCl with benzonitrile, N#Cc1ccccc1: 5.2; H···N 2.35 Å

21
FC(F)(F)CCl and N#Cc1ccccc1, binding energy 5.2 kcal/mol
F 2.3323 -3.1805 0.0476
C 2.2153 -2.1426 -0.7869
F 3.4372 -1.8329 -1.2206
F 1.7625 -1.1044 -0.0831
C 1.2866 -2.5196 -1.9147
Cl 1.0650 -1.1632 -3.0264
H 0.3206 -2.7903 -1.5001
H 1.7256 -3.3485 -2.4597
N -1.5785 -2.0156 -0.3472
C -1.4335 -0.9301 0.0294
C -1.2399 0.4120 0.4958
C -0.4640 1.2968 -0.2549
C -0.2732 2.5917 0.2060
C -0.8503 2.9998 1.4043
C -1.6221 2.1138 2.1490
C -1.8206 0.8164 1.6990
H -0.0149 0.9617 -1.1782
H 0.3268 3.2807 -0.3700
H -0.6951 4.0080 1.7604
H -2.0672 2.4312 3.0806
H -2.4125 0.1160 2.2695